# Bond lengths and angles of C[Si](C)(C)N(C(=O)c1nnn[nH]1)C1CCCC1 (computed, gas phase, atoms numbered as in the SMILES, hydrogens last)

bond: length (Å)
C1-Si2: 1.863
Si2-C3: 1.869
Si2-C4: 1.854
Si2-N5: 1.801
N5-C6: 1.352
C6=O7: 1.227
C6-C8: 1.489
C8:N9: 1.313
N9:N10: 1.359
N10:N11: 1.293
N11:N12: 1.335
N5-C13: 1.483
C13-C14: 1.552
C14-C15: 1.532
C15-C16: 1.529
C16-C17: 1.527
N12:C8: 1.339
C17-C13: 1.539

angle: value (degrees)
C1-Si2-C3: 105.8
C1-Si2-C4: 114.2
C1-Si2-N5: 111.1
C3-Si2-C4: 108.9
C3-Si2-N5: 106.3
C4-Si2-N5: 110.2
Si2-N5-C6: 127.5
Si2-N5-C13: 117.1
C6-N5-C13: 114.8
N5-C6-O7: 125.6
N5-C6-C8: 118.8
O7-C6-C8: 115.5
C6-C8-N9: 131.2
C6-C8-N12: 120.4